Isomers, computed (isolated molecules, 298.15 K):

**C6H12N2O (±0.008 eV)**

isomer                    enthalpy above the lowest of these (eV)
C[C@@H]1NCC[C@H]1/C=N/O   0.000
C[C@@H]1NCC[C@H]1/C=N\O   0.027
C[C@@H]1NCC[C@@H]1/C=N/O  0.035
C[C@@H]1NCC[C@@H]1/C=N\O  0.063

**C13H13F3O (±0.012 eV)**

isomer                              enthalpy above the lowest of these (eV)
C=C[C@@H](Cc1ccccc1)O/C=C/C(F)(F)F  0.000
C=C[C@@H](Cc1ccccc1)O/C=C\C(F)(F)F  0.072

**C14H13NO2 (±0.03 eV)**

isomer                             enthalpy above the lowest of these (eV)
COC(=O)c1cccnc1Cc1ccccc1           0.000
C#CCC(=O)O[C@@H](C)Cc1ccc(C#N)cc1  1.690

**C10H16O3S (±0.03 eV)**

isomer                                enthalpy above the lowest of these (eV)
CS(=O)(=O)[C@@H]1CC[C@H](C2CCC2)C1=O  0.000
C=CC/C=C/CO[C@@H](C=C)S(C)(=O)=O      1.675
C=C(CO/C=C/S(C)(=O)=O)C1CCC1          1.678